Geometry and vibrations (computed, isolated molecules, Å, at the energy minimum)

**COC(=O)c1ccc(C(C)C)cn1, C10H13NO2**

Vibrational wavenumbers, cm⁻¹: 28, 49, 64, 122, 134, 161, 205, 209, 235, 260, 277, 338, 372, 374, 413, 458, 522, 556, 620, 647, 723, 778, 814, 855, 883, 914, 933, 954, 976, 1004, 1013, 1043, 1081, 1138, 1141, 1167, 1179, 1185, 1228, 1246, 1283, 1324, 1347, 1351, 1363, 1404, 1422, 1438, 1480, 1493, 1497, 1498, 1507, 1510, 1512, 1525, 1614, 1640, 1770, 3034, 3034, 3038, 3065, 3107, 3112, 3119, 3121, 3146, 3156, 3181, 3182, 3223
Zero-point energy: 567.0 kJ/mol
Entropy at 298.15 K (vibrations below 60 cm^-1 counted as 60): 473.5 J/(mol K)
Rotational constants (GHz): 2.522, 0.353, 0.332

26
COC(=O)c1ccc(C(C)C)cn1
C 1.060 2.733 4.287
O 0.511 2.209 3.074
C 1.156 1.145 2.601
O 2.122 0.649 3.131
C 0.565 0.615 1.332
C 1.165 -0.499 0.750
C 0.627 -1.000 -0.424
C -0.490 -0.383 -0.984
C -1.127 -0.875 -2.258
C -1.654 -2.300 -2.099
C -0.156 -0.783 -3.433
C -1.003 0.726 -0.310
N -0.502 1.227 0.819
H 0.436 3.581 4.542
H 2.090 3.044 4.132
H 1.030 1.982 5.072
H 2.028 -0.942 1.224
H 1.072 -1.864 -0.899
H -1.976 -0.220 -2.466
H -2.360 -2.370 -1.273
H -2.156 -2.623 -3.010
H -0.836 -2.995 -1.903
H 0.217 0.232 -3.559
H -0.648 -1.087 -4.357
H 0.701 -1.440 -3.281
H -1.871 1.238 -0.709

**CC(=O)O[C@@H](CC#N)Cc1ccc(N)cc1, C12H14N2O2**

Vibrational wavenumbers, cm⁻¹: 31, 44, 47, 51, 60, 88, 115, 141, 168, 207, 248, 280, 317, 335, 362, 380, 405, 418, 421, 459, 509, 556, 605, 622, 649, 653, 671, 732, 791, 825, 834, 843, 859, 889, 922, 952, 964, 977, 1006, 1029, 1034, 1074, 1080, 1093, 1136, 1147, 1191, 1201, 1236, 1263, 1280, 1308, 1320, 1336, 1350, 1360, 1392, 1398, 1417, 1472, 1474, 1480, 1487, 1498, 1561, 1632, 1658, 1676, 1797, 2297, 3052, 3067, 3075, 3086, 3106, 3131, 3143, 3162, 3169, 3181, 3184, 3185, 3570, 3673
Zero-point energy: 639.4 kJ/mol
Entropy at 298.15 K (vibrations below 60 cm^-1 counted as 60): 538.8 J/(mol K)
Rotational constants (GHz): 1.130, 0.258, 0.230

30
CC(=O)O[C@@H](CC#N)Cc1ccc(N)cc1
C -1.219 -2.142 -4.349
C -1.061 -0.993 -3.401
O -1.330 0.157 -3.636
O -0.572 -1.414 -2.215
C -0.380 -0.403 -1.213
C -1.721 -0.018 -0.591
C -2.354 -1.145 0.092
N -2.830 -2.045 0.640
C 0.613 -0.980 -0.216
C 0.905 -0.017 0.902
C 0.341 -0.186 2.165
C 0.570 0.730 3.184
C 1.374 1.849 2.964
N 1.554 2.806 3.964
C 1.946 2.023 1.701
C 1.712 1.101 0.691
H -1.551 -1.770 -5.311
H -0.274 -2.670 -4.450
H -1.948 -2.842 -3.946
H 0.025 0.489 -1.692
H -2.386 0.359 -1.365
H -1.558 0.779 0.135
H 0.206 -1.910 0.182
H 1.524 -1.229 -0.761
H -0.288 -1.046 2.357
H 0.119 0.578 4.157
H 2.397 3.348 3.875
H 1.440 2.455 4.900
H 2.574 2.884 1.514
H 2.172 1.254 -0.278

**CC(C)[C@@]1(C)CCCCCN1, C10H21N**

Vibrational wavenumbers, cm⁻¹: 79, 114, 148, 220, 226, 241, 252, 275, 292, 311, 325, 335, 370, 407, 432, 472, 483, 515, 580, 678, 707, 802, 837, 860, 879, 895, 928, 945, 957, 964, 979, 994, 1026, 1060, 1097, 1123, 1128, 1141, 1160, 1178, 1205, 1220, 1242, 1272, 1288, 1305, 1335, 1349, 1364, 1375, 1381, 1386, 1392, 1398, 1404, 1411, 1420, 1480, 1487, 1490, 1494, 1496, 1500, 1502, 1510, 1514, 1516, 1520, 1526, 3006, 3011, 3013, 3016, 3024, 3029, 3032, 3035, 3039, 3056, 3063, 3068, 3072, 3078, 3097, 3102, 3109, 3123, 3130, 3133, 3526
Zero-point energy: 789.3 kJ/mol
Entropy at 298.15 K (vibrations below 60 cm^-1 counted as 60): 434.8 J/(mol K)
Rotational constants (GHz): 1.784, 0.779, 0.693

32
CC(C)[C@@]1(C)CCCCCN1
C -1.138 1.415 -2.273
C -0.532 0.147 -1.681
C -1.179 -1.077 -2.327
C -0.574 0.136 -0.131
C -1.990 0.376 0.385
C -0.075 -1.232 0.384
C 0.389 -1.260 1.841
C 1.860 -0.890 2.017
C 2.191 0.572 1.747
C 1.678 1.109 0.413
N 0.230 1.270 0.345
H -0.755 2.301 -1.772
H -0.899 1.483 -3.335
H -2.225 1.407 -2.184
H 0.531 0.132 -1.945
H -0.702 -2.010 -2.035
H -2.239 -1.143 -2.075
H -1.110 -0.996 -3.412
H -2.317 1.388 0.154
H -2.025 0.247 1.468
H -2.696 -0.327 -0.054
H -0.879 -1.956 0.244
H 0.751 -1.577 -0.246
H 0.244 -2.269 2.232
H -0.235 -0.605 2.457
H 2.451 -1.520 1.344
H 2.177 -1.141 3.031
H 1.768 1.195 2.543
H 3.274 0.710 1.794
H 2.140 2.081 0.228
H 1.999 0.459 -0.403
H -0.114 1.576 1.245

**Cc1cc2sccc2cc1P(C)C, C11H13PS**

Vibrational wavenumbers, cm⁻¹: 37, 68, 101, 148, 156, 180, 196, 234, 274, 279, 288, 289, 322, 369, 432, 447, 494, 497, 568, 637, 685, 696, 707, 717, 729, 762, 807, 827, 849, 875, 884, 893, 908, 923, 962, 976, 1022, 1059, 1092, 1119, 1205, 1239, 1283, 1313, 1326, 1329, 1341, 1412, 1420, 1466, 1469, 1480, 1481, 1488, 1493, 1498, 1528, 1576, 1640, 3027, 3030, 3039, 3102, 3114, 3117, 3126, 3128, 3134, 3176, 3193, 3215, 3247
Zero-point energy: 545.2 kJ/mol
Entropy at 298.15 K (vibrations below 60 cm^-1 counted as 60): 476.4 J/(mol K)
Rotational constants (GHz): 1.325, 0.378, 0.311

26
Cc1cc2sccc2cc1P(C)C
C 2.604 0.961 -0.423
C 1.236 0.428 -0.751
C 0.779 0.509 -2.055
C -0.479 0.000 -2.383
S -1.234 -0.018 -3.939
C -2.628 -0.815 -3.297
C -2.536 -1.060 -1.966
C -1.296 -0.597 -1.411
C -0.829 -0.669 -0.090
C 0.415 -0.162 0.254
P 1.085 -0.290 1.955
C 0.689 1.398 2.579
C -0.240 -1.210 2.827
H 3.125 1.252 -1.333
H 3.202 0.214 0.097
H 2.551 1.838 0.223
H 1.404 0.957 -2.817
H -3.447 -1.059 -3.953
H -3.310 -1.549 -1.394
H -1.461 -1.133 0.655
H 1.302 2.142 2.075
H 0.916 1.441 3.645
H -0.363 1.641 2.424
H -0.305 -2.229 2.449
H 0.036 -1.260 3.880
H -1.217 -0.730 2.748

**C=CC/C=C/C=N\CC(C)=O, C9H13NO**

Vibrational wavenumbers, cm⁻¹: 23, 27, 49, 68, 93, 142, 156, 176, 217, 249, 307, 402, 424, 477, 495, 514, 536, 649, 702, 778, 811, 851, 906, 932, 946, 956, 1003, 1010, 1024, 1031, 1047, 1075, 1136, 1158, 1237, 1250, 1267, 1283, 1322, 1332, 1352, 1363, 1397, 1414, 1439, 1456, 1464, 1474, 1478, 1665, 1698, 1700, 1774, 3002, 3020, 3052, 3056, 3072, 3099, 3123, 3137, 3143, 3152, 3169, 3188, 3238
Zero-point energy: 527.5 kJ/mol
Entropy at 298.15 K (vibrations below 60 cm^-1 counted as 60): 474.7 J/(mol K)
Rotational constants (GHz): 2.178, 0.399, 0.344

24
C=CC/C=C/C=N\CC(C)=O
C -0.132 -1.639 3.661
C 0.660 -0.690 3.168
C 0.343 0.771 3.191
C 0.194 1.391 1.833
C 0.085 0.718 0.680
C -0.055 1.428 -0.589
N -0.189 0.933 -1.758
C -0.239 -0.513 -1.890
C -0.495 -0.960 -3.320
C -0.163 -0.003 -4.428
O -0.926 -2.073 -3.525
H -1.081 -1.396 4.120
H 0.149 -2.682 3.623
H 1.603 -0.970 2.708
H 1.132 1.310 3.724
H -0.574 0.943 3.762
H 0.164 2.476 1.801
H 0.101 -0.364 0.682
H -0.034 2.515 -0.524
H 0.716 -0.964 -1.599
H -1.012 -0.967 -1.266
H 0.847 0.385 -4.299
H -0.827 0.858 -4.373
H -0.266 -0.508 -5.383

**C=CC/C=C\C=N\CC(C)=O, C9H13NO**

Vibrational wavenumbers, cm⁻¹: 20, 30, 45, 75, 93, 139, 142, 173, 225, 303, 314, 412, 428, 446, 485, 534, 560, 636, 656, 774, 802, 879, 907, 940, 956, 977, 995, 1009, 1019, 1024, 1074, 1097, 1113, 1179, 1229, 1246, 1264, 1277, 1305, 1324, 1334, 1377, 1398, 1448, 1457, 1462, 1466, 1478, 1487, 1660, 1690, 1704, 1776, 3005, 3039, 3048, 3052, 3059, 3098, 3124, 3143, 3155, 3156, 3168, 3187, 3238
Zero-point energy: 528.2 kJ/mol
Entropy at 298.15 K (vibrations below 60 cm^-1 counted as 60): 473.5 J/(mol K)
Rotational constants (GHz): 2.576, 0.342, 0.325

24
C=CC/C=C\C=N\CC(C)=O
C -2.419 -3.890 1.429
C -1.874 -2.732 1.063
C -0.401 -2.438 1.108
C 0.137 -2.194 -0.271
C 0.633 -1.048 -0.764
C 0.761 0.202 -0.030
N 1.263 1.233 -0.591
C 1.348 2.430 0.215
C 0.694 3.632 -0.454
C 0.681 3.671 -1.954
O 0.237 4.520 0.230
H -1.810 -4.702 1.804
H -3.485 -4.054 1.368
H -2.508 -1.937 0.685
H 0.116 -3.293 1.547
H -0.217 -1.582 1.756
H 0.088 -3.047 -0.938
H 0.978 -1.012 -1.788
H 0.419 0.239 1.007
H 0.918 2.326 1.216
H 2.405 2.692 0.324
H 0.324 4.640 -2.288
H 0.035 2.878 -2.330
H 1.677 3.466 -2.345